**Acidities (calculated, gas phase, 298.15 K, machine-learned potential, ±0.02 eV)**

C=Cc1cc(C(C)=O)cc(SC)n1

ion formed	atom	deprotonation enthalpy (eV)
C=Cc1cc(C([CH2-])=O)cc(SC)n1	C	15.355

C=Cc1cc(C(C)=O)nc(C2CC2)c1

ion formed	atom	deprotonation enthalpy (eV)
C=Cc1cc(C([CH2-])=O)nc(C2CC2)c1	C	15.689